Ladder of single atoms of H, Na and O, Na7H7O2, calculated:

Start (Å):
O (-0.06, 1.55, 0.01); O (-0.02, 3.25, 0.05); Na (-0.07, 4.93, 0.07); Na (0.08, 6.58, -0.04); H (-0.01, 8.21, -0.05); H (-0.08, 9.89, 0.03); H (3.45, 0.05, 0.01); H (3.36, 1.67, 0.07); Na (3.45, 3.33, -0.12); Na (3.53, 4.91, -0.00); Na (3.42, 6.66, -0.00); H (3.45, 8.18, 0.08); Na (3.43, 9.85, -0.02); Na (1.68, 1.89, -0.02); H (1.76, 5.11, 0.05); H (1.65, 8.37, -0.05)

Relaxed: Na7H3O2 and 2 H2 (hydrogen)
Energy released: 498 kcal/mol, ±2%

Relaxed positions (Å):
O -0.46 2.02 0.01
O 0.35 2.93 0.55
Na -1.62 4.06 0.07
Na 0.12 7.16 -0.21
H -0.17 11.95 -0.17
H 0.16 12.62 -0.14
H 4.88 -3.81 0.48
H 4.76 -3.09 0.37
Na 4.72 1.45 -0.65
Na 2.41 4.11 0.07
Na 3.15 8.05 0.02
H 3.97 9.99 0.04
Na 2.10 10.81 -0.19
Na 1.57 0.95 0.01
H 2.13 6.17 0.05
H 0.95 9.08 -0.26

Heated to 2200 K, 1.5 ps at each temperature: Na4HO2, 2 HNa, 2 H2 and Na

* * *

Spring of single atoms of K, K24:

Start (Å):
K (3.51, 2.83, 0.67); K (1.24, 4.19, 1.13); K (-1.71, 4.10, 1.91); K (-3.78, 2.43, 2.29); K (-4.51, -0.44, 3.10); K (-3.35, -2.99, 3.66); K (-0.99, -4.45, 4.42); K (1.96, -3.95, 4.85); K (4.03, -1.99, 5.45); K (4.51, 0.82, 6.04); K (3.12, 3.28, 6.69); K (0.50, 4.47, 7.25); K (-2.33, 3.81, 7.92); K (-4.24, 1.68, 8.55); K (-4.31, -1.18, 9.11); K (-2.74, -3.53, 9.82); K (-0.09, -4.59, 10.41); K (2.72, -3.63, 11.12); K (4.32, -1.33, 11.62); K (4.27, 1.58, 12.19); K (2.50, 3.82, 12.79); K (-0.23, 4.44, 13.48); K (-2.92, 3.36, 14.05); K (-4.43, 1.08, 14.61)

Relaxed: K24
Energy released: 19.8 eV, ±2%

Heated to 2200 K, 1.5 ps at each temperature: K20, K2 and 2 K

* * *

Stick-man of single atoms of S and Zn, Zn9S10:

Start (Å):
S 2.64 -0.02 0.01
Zn 1.28 2.27 -0.04
S -1.22 2.24 0.07
Zn -2.66 0.08 -0.01
S -1.32 -2.18 0.10
Zn 1.33 -2.37 -0.01
S -0.12 -5.25 -0.01
Zn 0.13 -7.75 0.03
S -0.03 -10.36 -0.01
Zn -6.14 -3.66 -0.07
S -3.59 -4.34 0.03
Zn 3.67 -4.03 -0.08
S 6.01 -3.26 0.03
Zn -4.32 -17.32 0.01
S -3.05 -15.33 -0.05
Zn -1.98 -13.48 -0.02
S 1.84 -13.28 0.03
Zn 3.05 -15.50 -0.04
S 4.34 -17.45 0.07

Relaxed: Zn9S10
Energy released: 648 kcal/mol, ±2%

* * *

Tree of single atoms of N, N12:

Start (Å):
N 0.03 -0.05 0.01
N 0.07 1.46 0.02
N -0.05 3.09 -0.08
N -0.11 4.49 0.03
N -0.00 6.03 0.00
N 0.06 7.53 -0.04
N -3.30 3.22 -0.02
N -1.53 2.78 0.03
N 1.59 2.81 0.06
N 3.13 3.20 -0.07
N -2.02 5.89 0.01
N 2.07 5.92 -0.13

Relaxed: 5 N2 and 2 N
Energy released: 866 kcal/mol, ±2%